# Computed conformers (gas phase, atoms numbered as in the SMILES, hydrogens last, machine-learned potential, ±0.1 kcal/mol)

## CN[C@H]1CCO[C@@H](C)[C@H](CN)C1

conformer: shape | relative energy (kcal/mol)
- 1: C1-N2-C3-C4 73°; C7-C9-C10-N11 -65°; C9-C10-N11-H29 171° | 0.00
- 2: C1-N2-C3-C4 171°; C7-C9-C10-N11 -59°; C9-C10-N11-H29 -65° | 0.86
- 3: C1-N2-C3-C4 64°; C7-C9-C10-N11 -62°; C9-C10-N11-H29 61° | 0.97
- 4: C1-N2-C3-C4 82°; C7-C9-C10-N11 173°; C9-C10-N11-H29 178° | 1.06
- 5: C1-N2-C3-C4 82°; C7-C9-C10-N11 62°; C9-C10-N11-H29 172° | 1.89

## FC(F)(F)O[C@H]1NC[C@H]1/C=C\c1ccnc2c1C[C@H]1CCN[C@H]1S2

- 1: F1-C2-O5-C6 68°; C2-O5-C6-N7 92°; C8-C9-C10-C11 -119°; C10-C11-C12-C13 49° | 0.00
- 2: F1-C2-O5-C6 -65°; C2-O5-C6-N7 159°; C8-C9-C10-C11 -126°; C10-C11-C12-C13 -63° | 0.16
- 3: F1-C2-O5-C6 178°; C2-O5-C6-N7 143°; C8-C9-C10-C11 -129°; C10-C11-C12-C13 119° | 0.78
- 4: F1-C2-O5-C6 -66°; C2-O5-C6-N7 147°; C8-C9-C10-C11 -141°; C10-C11-C12-C13 -55° | 1.57
- 5: F1-C2-O5-C6 54°; C2-O5-C6-N7 148°; C8-C9-C10-C11 -5°; C10-C11-C12-C13 -75° | 2.02

## FC(F)(F)O[C@H]1NC[C@H]1/C=C\c1ccnc2c1C[C@H]1CCN[C@@H]1S2

- 1: F1-C2-O5-C6 -67°; C2-O5-C6-N7 148°; C8-C9-C10-C11 -141°; C10-C11-C12-C13 -51° | 0.00
- 2: F1-C2-O5-C6 175°; C2-O5-C6-N7 149°; C8-C9-C10-C11 -117°; C10-C11-C12-C13 52° | 0.39
- 3: F1-C2-O5-C6 65°; C2-O5-C6-N7 90°; C8-C9-C10-C11 -121°; C10-C11-C12-C13 -107° | 0.49
- 4: F1-C2-O5-C6 54°; C2-O5-C6-N7 147°; C8-C9-C10-C11 -8°; C10-C11-C12-C13 -70° | 0.86